# Computed enthalpies of homolysis (gas phase, 298.15 K, from a machine-learned potential, ±0.02 eV)

## CCOc1nc(O)nc(OCC=O)n1

| bond | radicals formed | enthalpy of homolysis (eV) |
| --- | --- | --- |
| C-C | [CH2]Oc1nc(O)nc(OCC)n1 + [CH]=O (formyl radical) | 3.511 |
| C-O | CCOc1nc([O])nc(O)n1 + [CH2]C=O | 3.637 |
| C-H | CCOc1nc(O)nc(O[CH]C=O)n1 + [H] (hydrogen atom) | 3.872 |
| C-H | CCOc1nc(O)nc(OC[C]=O)n1 + [H] (hydrogen atom) | 3.876 |
| C-C | [CH3] (methyl radical) + [CH2]Oc1nc(O)nc(OCC=O)n1 | 3.945 |
| C-O | [CH2]C (ethyl radical) + [O]c1nc(O)nc(OCC=O)n1 | 4.164 |
| C-H | C[CH]Oc1nc(O)nc(OCC=O)n1 + [H] (hydrogen atom) | 4.258 |
| C-H | [CH2]COc1nc(O)nc(OCC=O)n1 + [H] (hydrogen atom) | 4.462 |
| C-O | CCOc1n[c]nc(O)n1 + [O]CC=O | 4.762 |
| C-O | CC[O] + O=CCOc1n[c]nc(O)n1 | 4.814 |
| O-H | CCOc1nc([O])nc(OCC=O)n1 + [H] (hydrogen atom) | 4.943 |
| C-O | CCOc1n[c]nc(OCC=O)n1 + [OH] (hydroxyl radical) | 5.216 |

## OCc1ccncc1Cc1ccccc1

| bond | radicals formed | enthalpy of homolysis (eV) |
| --- | --- | --- |
| C-O | [OH] (hydroxyl radical) + [CH2]c1ccncc1Cc1ccccc1 | 3.587 |
| C-H | O[CH]c1ccncc1Cc1ccccc1 + [H] (hydrogen atom) | 3.608 |
| C-H | OCc1ccncc1[CH]c1ccccc1 + [H] (hydrogen atom) | 3.672 |
| C-C | [CH2]c1cnccc1CO + [c]1ccccc1 (phenyl radical) | 3.994 |
| C-C | OCc1[c]cncc1 + [CH2]c1ccccc1 (benzyl radical) | 4.007 |
| C-C | [CH2]O + [c]1ccncc1Cc1ccccc1 | 4.342 |
| O-H | [O]Cc1ccncc1Cc1ccccc1 + [H] (hydrogen atom) | 4.573 |
| C-H | OCc1ccn[c]c1Cc1ccccc1 + [H] (hydrogen atom) | 4.637 |
| C-H | OCc1c[c]ncc1Cc1ccccc1 + [H] (hydrogen atom) | 4.665 |
| C-H | OCc1ccncc1Cc1[c]cccc1 + [H] (hydrogen atom) | 4.888 |
| C-H | OCc1ccncc1Cc1c[c]ccc1 + [H] (hydrogen atom) | 4.889 |
| C-H | OCc1ccncc1Cc1cc[c]cc1 + [H] (hydrogen atom) | 4.907 |
| C-H | OCc1[c]cncc1Cc1ccccc1 + [H] (hydrogen atom) | 4.913 |

## CC(=O)c1ccc(O)cc1Br

| bond | radicals formed | enthalpy of homolysis (eV) |
| --- | --- | --- |
| C-Br | CC(=O)c1[c]cc(O)cc1 + [Br] (bromine atom) | 3.299 |
| C-C | [CH3] (methyl radical) + O=[C]c1ccc(O)cc1Br | 3.551 |
| O-H | CC(=O)c1ccc([O])cc1Br + [H] (hydrogen atom) | 3.877 |
| C-H | [CH2]C(=O)c1ccc(O)cc1Br + [H] (hydrogen atom) | 4.127 |
| C-C | C[C]=O (acetyl radical) + Oc1cc[c]c(Br)c1 | 4.165 |
| C-H | CC(=O)c1[c]cc(O)cc1Br + [H] (hydrogen atom) | 4.856 |
| C-O | CC(=O)c1cc[c]cc1Br + [OH] (hydroxyl radical) | 4.867 |
| C-H | CC(=O)c1c[c]c(O)cc1Br + [H] (hydrogen atom) | 4.939 |
| C-H | CC(=O)c1ccc(O)[c]c1Br + [H] (hydrogen atom) | 4.959 |

## C=CC(NC=CP(C)C)c1ccc(C)cc1

| bond | radicals formed | enthalpy of homolysis (eV) |
| --- | --- | --- |
| C-N | C=C[CH]c1ccc(C)cc1 + CP(C)C=C[NH] | 2.155 |
| C-P | C=CC(NC=C[P]C)c1ccc(C)cc1 + [CH3] (methyl radical) | 3.006 |
| C-H | C=C[C](NC=CP(C)C)c1ccc(C)cc1 + [H] (hydrogen atom) | 3.233 |
| C-C | C=C[CH]NC=CP(C)C + Cc1cc[c]cc1 | 3.525 |
| C-C | [CH]=C (vinyl radical) + Cc1ccc([CH]NC=CP(C)C)cc1 | 3.666 |
| N-H | C=CC([N]C=CP(C)C)c1ccc(C)cc1 + [H] (hydrogen atom) | 3.752 |
| C-H | [CH2]c1ccc(C(C=C)NC=CP(C)C)cc1 + [H] (hydrogen atom) | 3.869 |
| C-P | [CH]=CNC(C=C)c1ccc(C)cc1 + C[P]C | 3.879 |
| C-H | [CH2]P(C)C=CNC(C=C)c1ccc(C)cc1 + [H] (hydrogen atom) | 4.282 |
| C-N | C=CC([NH])c1ccc(C)cc1 + [CH]=CP(C)C | 4.420 |
| C-H | C=CC(NC=[C]P(C)C)c1ccc(C)cc1 + [H] (hydrogen atom) | 4.426 |
| C-C | C=CC(NC=CP(C)C)c1cc[c]cc1 + [CH3] (methyl radical) | 4.482 |
| C-H | C=CC(N[C]=CP(C)C)c1ccc(C)cc1 + [H] (hydrogen atom) | 4.685 |
| C-H | C=[C]C(NC=CP(C)C)c1ccc(C)cc1 + [H] (hydrogen atom) | 4.750 |
| C-H | [CH]=CC(NC=CP(C)C)c1ccc(C)cc1 + [H] (hydrogen atom) | 4.841 |
| C-H | C=CC(NC=CP(C)C)c1c[c]c(C)cc1 + [H] (hydrogen atom) | 4.875 |
| C-H | C=CC(NC=CP(C)C)c1[c]cc(C)cc1 + [H] (hydrogen atom) | 4.881 |

## C#CCC[SiH3]

| bond | radicals formed | enthalpy of homolysis (eV) |
| --- | --- | --- |
| C-C | C#C[CH2] + [CH2][SiH3] | 3.259 |
| C-Si | C#CC[CH2] + [SiH3] | 3.727 |
| C-H | C#C[CH]C[SiH3] + [H] (hydrogen atom) | 3.758 |
| Si-H | C#CCC[SiH2] + [H] (hydrogen atom) | 4.015 |
| C-H | C#CC[CH][SiH3] + [H] (hydrogen atom) | 4.238 |
| C-C | [C]#C + [CH2]C[SiH3] | 5.299 |
| C-H | [C]#CCC[SiH3] + [H] (hydrogen atom) | 5.779 |

## COC(=O)c1nc(OC)c[nH]1

| bond | radicals formed | enthalpy of homolysis (eV) |
| --- | --- | --- |
| C-O | COC(=O)c1nc([O])c[nH]1 + [CH3] (methyl radical) | 2.691 |
| C-O | [CH3] (methyl radical) + COc1c[nH]c(C([O])=O)n1 | 3.888 |
| N-H | COC(=O)C1=NC(OC)=C[N]1 + [H] (hydrogen atom) | 3.902 |
| C-H | [CH2]Oc1c[nH]c(C(=O)OC)n1 + [H] (hydrogen atom) | 4.256 |
| C-H | [CH2]OC(=O)c1nc(OC)c[nH]1 + [H] (hydrogen atom) | 4.302 |
| C-O | C[O] (methoxy radical) + COc1c[nH]c([C]=O)n1 | 4.384 |
| C-O | COC(=O)c1n[c]c[nH]1 + C[O] (methoxy radical) | 4.658 |
| C-C | CO[C]=O + COc1c[nH][c]n1 | 4.920 |
| C-H | COC(=O)c1nc(OC)[c][nH]1 + [H] (hydrogen atom) | 5.295 |

## N#CC1CCCC(F)O1

| bond | radicals formed | enthalpy of homolysis (eV) |
| --- | --- | --- |
| C-H | N#C[C]1CCCC(F)O1 + [H] (hydrogen atom) | 3.858 |
| C-H | N#CC1CCC[C](F)O1 + [H] (hydrogen atom) | 4.320 |
| C-H | N#CC1C[CH]CC(F)O1 + [H] (hydrogen atom) | 4.331 |
| C-H | N#CC1CC[CH]C(F)O1 + [H] (hydrogen atom) | 4.389 |
| C-H | N#CC1[CH]CCC(F)O1 + [H] (hydrogen atom) | 4.404 |
| C-C | [C]#N + FC1CCC[CH]O1 | 4.973 |
| C-F | N#CC1CCC[CH]O1 + [F] (fluorine atom) | 5.130 |

## CCC(O)C(C)O

| bond | radicals formed | enthalpy of homolysis (eV) |
| --- | --- | --- |
| C-C | CC[CH]O + C[CH]O | 3.681 |
| C-C | CCC(O)[CH]O + [CH3] (methyl radical) | 3.743 |
| C-C | [CH2]C (ethyl radical) + CC(O)[CH]O | 3.767 |
| C-C | [CH3] (methyl radical) + [CH2]C(O)C(C)O | 3.903 |
| C-H | CCC(O)[C](C)O + [H] (hydrogen atom) | 4.054 |
| C-H | CC[C](O)C(C)O + [H] (hydrogen atom) | 4.056 |
| C-O | C[CH]C(O)CC + [OH] (hydroxyl radical) | 4.205 |
| C-O | CC[CH]C(C)O + [OH] (hydroxyl radical) | 4.223 |
| C-H | C[CH]C(O)C(C)O + [H] (hydrogen atom) | 4.274 |
| C-H | [CH2]CC(O)C(C)O + [H] (hydrogen atom) | 4.408 |
| C-H | [CH2]C(O)C(O)CC + [H] (hydrogen atom) | 4.428 |
| O-H | CCC([O])C(C)O + [H] (hydrogen atom) | 4.580 |
| O-H | CCC(O)C(C)[O] + [H] (hydrogen atom) | 4.584 |